Distorted molecules: calculated positions (Å), displacements from the relaxed shape (Å), forces (eV/Å, ±0.009) and work on the way back, half of force times distance (eV); atoms in the order of the SMILES, hydrogens last

O=C(/C=C\CO)c1ccco1

O1: at (0.035, -0.210, 1.538); moved by (0.000, 0.000, 0.000); force (-0.159, -0.183, 0.235); work (0.000)
C2: at (-0.069, -0.003, 0.334); moved by (0.000, 0.000, 0.000); force (-0.058, -0.019, -0.195); work (0.000)
C3: at (-0.754, -0.916, -0.600); moved by (0.000, 0.000, 0.000); force (0.002, 0.038, -0.036); work (0.000)
C4: at (-1.097, -2.179, -0.301); moved by (0.000, 0.000, 0.000); force (-0.033, 0.128, 0.073); work (0.000)
C5: at (-0.873, -2.879, 1.017); moved by (0.000, 0.000, 0.000); force (0.082, -1.794, -1.061); work (0.000)
O6: at (-1.722, -2.510, 2.034); moved by (-0.079, -0.173, -0.035); force (1.951, 5.983, 1.841); work (0.627)
C7: at (0.516, 1.217, -0.224); moved by (0.000, 0.000, 0.000); force (0.002, -0.011, 0.022); work (0.000)
C8: at (1.188, 2.238, 0.380); moved by (0.000, 0.000, 0.000); force (0.001, 0.015, -0.047); work (0.000)
C9: at (1.521, 3.160, -0.650); moved by (0.000, 0.000, 0.000); force (0.014, 0.007, 0.029); work (0.000)
C10: at (1.029, 2.631, -1.802); moved by (0.000, 0.000, 0.000); force (-0.019, -0.042, 0.008); work (0.000)
O11: at (0.414, 1.450, -1.567); moved by (0.000, 0.000, 0.000); force (0.012, 0.009, 0.009); work (0.000)
H12: at (-0.952, -0.532, -1.591); moved by (0.000, 0.000, 0.000); force (0.012, 0.010, 0.019); work (0.000)
H13: at (-1.580, -2.753, -1.083); moved by (0.000, 0.000, 0.000); force (-0.008, 0.006, 0.016); work (0.000)
H14: at (0.194, -2.851, 1.261); moved by (0.000, 0.000, 0.000); force (-0.053, 0.162, 0.207); work (0.000)
H15: at (-1.170, -3.920, 0.924); moved by (0.000, 0.000, 0.000); force (0.523, -0.357, -0.676); work (0.000)
H16: at (-1.250, -1.473, 2.242); moved by (0.000, 0.000, 0.000); force (-2.267, -3.954, -0.465); work (0.000)
H17: at (1.404, 2.302, 1.431); moved by (0.000, 0.000, 0.000); force (0.004, 0.003, 0.022); work (0.000)
H18: at (2.053, 4.090, -0.556); moved by (0.000, 0.000, 0.000); force (-0.003, -0.005, 0.004); work (0.000)
H19: at (1.035, 2.961, -2.824); moved by (0.000, 0.000, 0.000); force (-0.001, 0.004, -0.006); work (0.000)

Sum of the work: 0.627 eV. Energy above the relaxed shape: 0.749 eV

COCCC=C=CC(C)(C)C

C1: at (-2.733, -0.946, 0.742); moved by (-0.044, -0.042, -0.080); force (0.698, 5.473, 9.704); work (0.518)
O2: at (-2.086, 0.368, 0.679); moved by (0.023, -0.001, 0.009); force (-0.952, -1.211, -1.134); work (0.015)
C3: at (-2.457, 0.961, -0.574); moved by (0.015, 0.007, -0.012); force (-1.182, -1.322, -0.051); work (0.013)
C4: at (-1.816, 2.292, -0.653); moved by (0.001, -0.018, 0.026); force (-1.511, 1.889, 0.604); work (0.010)
C5: at (-0.395, 2.256, -0.866); moved by (-0.073, -0.015, 0.002); force (2.160, 4.707, 0.210); work (0.114)
C6: at (0.293, 1.219, -1.050); moved by (-0.095, 0.038, -0.050); force (4.881, -6.893, -0.518); work (0.350)
C7: at (1.093, 0.054, -1.117); moved by (0.003, -0.026, -0.025); force (-2.612, 3.324, 1.515); work (0.066)
C8: at (1.643, -0.715, 0.190); moved by (-0.053, -0.046, 0.113); force (3.346, 1.509, -7.459); work (0.545)
C9: at (1.446, 0.007, 1.370); moved by (0.041, -0.030, -0.025); force (-1.044, 3.174, 3.046); work (0.107)
C10: at (3.250, -0.760, -0.143); moved by (0.043, 0.007, -0.002); force (-2.882, -1.421, -0.079); work (0.067)
C11: at (1.105, -2.064, 0.087); moved by (0.005, 0.014, -0.018); force (-1.306, -2.556, 2.076); work (0.040)
H12: at (-2.367, -1.343, 1.823); moved by (-0.010, -0.039, 0.047); force (-0.831, 0.613, -2.526); work (0.067)
H13: at (-3.764, -0.828, 0.841); moved by (0.018, 0.015, 0.024); force (-1.799, 0.101, -0.322); work (0.019)
H14: at (-2.420, -1.522, 0.084); moved by (-0.044, 0.056, 0.065); force (2.638, -5.198, -6.284); work (0.408)
H15: at (-3.614, 1.116, -0.552); moved by (-0.052, 0.055, 0.059); force (1.798, -0.535, -0.451); work (0.075)
H16: at (-2.090, 0.272, -1.467); moved by (0.068, -0.033, -0.079); force (-0.993, 1.318, 1.623); work (0.120)
H17: at (-2.216, 2.795, -1.536); moved by (0.052, -0.046, -0.015); force (-0.446, 0.288, 0.206); work (0.020)
H18: at (-2.032, 2.933, 0.273); moved by (0.020, 0.044, 0.056); force (-0.010, -0.945, -1.274); work (0.057)
H19: at (0.228, 3.290, -0.909); moved by (0.041, 0.062, -0.003); force (-1.673, -2.210, 0.171); work (0.103)
H20: at (1.267, -0.385, -2.097); moved by (0.005, -0.035, -0.021); force (0.057, -0.032, 0.214); work (0.002)
H21: at (1.878, 1.058, 1.460); moved by (0.027, 0.027, 0.049); force (-0.451, -1.322, -0.744); work (0.042)
H22: at (1.892, -0.517, 2.173); moved by (0.069, 0.021, -0.050); force (0.325, -0.703, 1.178); work (0.026)
H23: at (0.380, 0.103, 1.551); moved by (0.048, -0.044, 0.003); force (-0.214, 0.111, 0.346); work (0.007)
H24: at (3.461, -1.257, -1.098); moved by (0.025, 0.003, -0.012); force (-0.085, 0.171, 0.306); work (0.003)
H25: at (3.640, 0.200, -0.101); moved by (-0.019, -0.026, 0.056); force (0.629, 1.846, -0.206); work (0.036)
H26: at (3.650, -1.299, 0.667); moved by (-0.019, 0.044, 0.005); force (0.887, -0.958, 0.876); work (0.027)
H27: at (1.530, -2.668, 0.945); moved by (-0.027, -0.002, 0.043); force (-0.442, 0.313, -0.823); work (0.012)
H28: at (-0.005, -2.081, 0.229); moved by (-0.030, -0.045, -0.051); force (0.769, 0.101, -0.068); work (0.012)
H29: at (1.308, -2.623, -0.824); moved by (0.034, -0.028, 0.016); force (0.245, 0.369, -0.133); work (0.002)

Sum of the work: 2.882 eV. Energy above the relaxed shape: 2.856 eV

[N-]=[N+]=C[C@@H]1C[C@H](N)CO1

N1: at (0.932, -1.665, 2.429); moved by (-0.057, -0.037, -0.084); force (1.298, 2.712, -0.580); work (0.063)
N2: at (1.392, -0.662, 2.008); moved by (0.025, 0.050, 0.053); force (-2.925, -6.273, 2.164); work (0.136)
C3: at (1.694, 0.329, 1.344); moved by (-0.030, -0.031, 0.031); force (1.983, 3.907, -1.551); work (0.114)
C4: at (0.812, 0.875, 0.251); moved by (-0.031, 0.026, 0.034); force (0.902, -1.255, -0.373); work (0.037)
C5: at (-0.728, 0.674, 0.471); moved by (-0.049, -0.046, 0.008); force (2.667, 2.377, 1.202); work (0.115)
C6: at (-1.139, -0.069, -0.678); moved by (0.049, 0.030, 0.060); force (-2.729, -1.424, -2.653); work (0.168)
N7: at (-1.235, -1.495, -0.536); moved by (0.024, 0.044, -0.014); force (1.599, -2.149, 0.389); work (0.031)
C8: at (-0.126, 0.197, -1.743); moved by (-0.029, 0.009, 0.013); force (2.136, -2.486, 0.928); work (0.036)
O9: at (1.147, 0.132, -0.966); moved by (0.046, 0.016, 0.027); force (-1.610, 0.084, -0.353); work (0.041)
H10: at (2.706, 0.702, 1.524); moved by (-0.031, 0.014, 0.054); force (-0.487, 0.070, -0.210); work (-0.002)
H11: at (1.148, 1.886, 0.021); moved by (0.047, -0.011, -0.018); force (-0.479, 0.272, 0.452); work (0.017)
H12: at (-1.125, 1.663, 0.490); moved by (0.010, -0.045, 0.000); force (-0.628, 0.697, 0.052); work (0.019)
H13: at (-0.904, 0.233, 1.417); moved by (0.006, 0.012, 0.013); force (-0.377, -0.650, 0.828); work (0.000)
H14: at (-2.136, 0.233, -1.060); moved by (0.026, -0.015, 0.017); force (0.394, 0.115, 0.298); work (-0.007)
H15: at (-1.776, -1.826, 0.242); moved by (0.062, -0.074, -0.036); force (-0.679, 0.448, 0.282); work (0.043)
H16: at (-0.313, -1.934, -0.306); moved by (0.020, -0.037, 0.011); force (-0.754, 0.821, -0.621); work (0.026)
H17: at (-0.112, -0.554, -2.549); moved by (-0.069, 0.000, -0.003); force (0.097, 0.039, 0.632); work (0.004)
H18: at (-0.159, 1.108, -2.204); moved by (0.059, -0.080, -0.014); force (-0.409, 2.695, -0.886); work (0.114)

Sum of the work: 0.954 eV. Energy above the relaxed shape: 0.912 eV

FC[C@@H]1CN1

F1: at (-1.610, -0.260, 1.512); moved by (0.023, 0.022, -0.106); force (-1.127, -1.045, 5.135); work (0.297)
C2: at (-1.341, -0.012, 0.288); moved by (0.000, 0.000, 0.000); force (0.773, 0.849, -3.904); work (0.000)
C3: at (0.046, -0.462, -0.030); moved by (0.000, 0.000, 0.000); force (0.103, 0.103, -0.425); work (0.000)
C4: at (1.186, 0.454, 0.163); moved by (0.000, 0.000, 0.000); force (0.003, 0.024, 0.017); work (0.000)
N5: at (0.632, 0.233, -1.184); moved by (0.000, 0.000, 0.000); force (0.089, -0.090, -0.028); work (0.000)
H6: at (-1.428, 1.063, 0.127); moved by (0.000, 0.000, 0.000); force (0.084, 0.110, -0.381); work (0.000)
H7: at (-2.079, -0.531, -0.323); moved by (0.000, 0.000, 0.000); force (0.050, 0.043, -0.428); work (0.000)
H8: at (0.234, -1.522, 0.076); moved by (0.000, 0.000, 0.000); force (0.005, -0.031, 0.007); work (0.000)
H9: at (1.005, 1.441, 0.564); moved by (0.000, 0.000, 0.000); force (0.002, 0.001, -0.003); work (0.000)
H10: at (2.148, 0.023, 0.398); moved by (0.000, 0.000, 0.000); force (0.005, 0.002, -0.001); work (0.000)
H11: at (1.228, -0.405, -1.698); moved by (0.000, 0.000, 0.000); force (0.011, 0.036, 0.010); work (0.000)

Sum of the work: 0.297 eV. Energy above the relaxed shape: 0.266 eV

COC(=N)CC(F)F

C1: at (-0.384, -1.344, -2.009); moved by (0.017, 0.135, -0.196); force (4.964, -30.798, 25.420); work (4.528)
O2: at (0.107, -0.861, -0.488); moved by (-0.065, 0.084, 0.130); force (13.812, -14.241, -15.132); work (2.031)
C3: at (-0.497, -0.237, 0.155); moved by (0.123, -0.129, 0.080); force (-21.154, 14.477, 4.989); work (2.035)
N4: at (-1.811, 0.149, -0.296); moved by (-0.016, -0.015, 0.015); force (4.487, -3.794, -0.900); work (0.014)
C5: at (-0.050, 0.518, 1.198); moved by (-0.153, 0.126, -0.097); force (3.832, -1.003, 8.828); work (0.784)
C6: at (1.296, 1.140, 0.978); moved by (-0.081, 0.026, 0.045); force (3.861, 2.702, -2.064); work (0.168)
F7: at (2.067, 1.646, 2.111); moved by (0.073, 0.116, 0.040); force (-2.496, -1.309, -2.159); work (0.210)
F8: at (1.141, 2.375, 0.093); moved by (0.055, 0.150, -0.115); force (0.145, -2.771, 2.133); work (0.326)
H9: at (0.242, -2.202, -2.222); moved by (-0.119, -0.079, 0.014); force (1.198, 1.187, -0.313); work (0.120)
H10: at (-0.557, -0.774, -2.453); moved by (0.099, -0.099, 0.046); force (-7.843, 27.292, -20.712); work (2.216)
H11: at (-1.327, -2.100, -1.664); moved by (-0.024, -0.058, -0.083); force (1.831, 2.937, -1.118); work (0.061)
H12: at (-2.207, 0.778, 0.302); moved by (0.027, -0.039, -0.025); force (-1.070, 2.027, 2.178); work (0.081)
H13: at (-0.749, 1.004, 2.035); moved by (-0.221, -0.070, 0.175); force (1.469, -0.886, -2.562); work (0.355)
H14: at (0.395, -0.550, 1.782); moved by (0.028, -0.095, -0.145); force (-0.678, 2.704, -0.140); work (0.128)
H15: at (2.107, 0.482, 0.364); moved by (0.029, -0.029, 0.001); force (-2.357, 1.478, 1.555); work (0.055)

Sum of the work: 13.113 eV. Energy above the relaxed shape: 11.087 eV